## Proton affinities (computed, gas phase, 298.15 K, ±0.5 kcal/mol)

### FC(F)C1=NCCO1

ion formed: atom; proton affinity (kcal/mol)
FC(F)C1=[NH+]CCO1: N; 212.4
FC(F)C1=NCC[OH+]1: O; 173.3

### CP(C)CN=Cc1ccc([N+](=O)[O-])cc1

C[PH+](C)CN=Cc1ccc([N+](=O)[O-])cc1: P; 225.2
CP(C)C[NH+]=Cc1ccc([N+](=O)[O-])cc1: N; 219.5

### N#Cc1ccc(C(O)(O)CCO)cc1

N#Cc1ccc(C(O)([OH2+])CCO)cc1: O; 199.1
N#Cc1ccc(C(O)(O)CC[OH2+])cc1: O; 198.9
[NH+]#Cc1ccc(C(O)(O)CCO)cc1: N; 198.3

### ON=CC(F)F

O[NH+]=CC(F)F: N; 186.1
[OH2+]N=CC(F)F: O; 165.0

### CSc1nc(C)co1

CSc1[nH+]c(C)co1: N; 220.8
C[SH+]c1nc(C)co1: S; 188.3

### COC(=O)c1cccc(C=CCN(C)C)c1

COC(=O)c1cccc(C=CC[NH+](C)C)c1: N; 231.4
COC(=[OH+])c1cccc(C=CCN(C)C)c1: O; 204.9

### CCc1ccc(OCNO)cc1

CCc1ccc(OC[NH2+]O)cc1: N; 210.4
CCc1ccc(OCN[OH2+])cc1: O; 187.5